Calculated bond lengths and angles of CC(=O)[C@@]12CCC[C@H]3NCCC[C@@]31OCC2 (isolated molecules, atoms numbered as in the SMILES, hydrogens last)

bond: length (Å)
C1-C2: 1.513
C2=O3: 1.214
C2-C4: 1.562
C4-C5: 1.520
C5-C6: 1.563
C6-C7: 1.553
C7-C8: 1.519
C8-N9: 1.454
N9-C10: 1.473
C10-C11: 1.541
C11-C12: 1.542
C12-C13: 1.543
C13-O14: 1.437
O14-C15: 1.442
C15-C16: 1.556
C13-C4: 1.531
C16-C4: 1.537
C13-C8: 1.538

angle: value (degrees)
C1-C2-O3: 118.2
C1-C2-C4: 125.0
O3-C2-C4: 116.6
C2-C4-C5: 105.6
C2-C4-C13: 116.7
C2-C4-C16: 103.0
C5-C4-C13: 108.1
C5-C4-C16: 125.3
C13-C4-C16: 98.8
C4-C5-C6: 107.5
C5-C6-C7: 114.8
C6-C7-C8: 107.6
C7-C8-N9: 120.8
C7-C8-C13: 113.0